## Isomers (calculated, gas phase, 298.15 K)

### C15H22N2O3S (±4 kJ/mol)

isomer: enthalpy above the lowest of these (kJ/mol)
- C#CO/N=C/[C@H]1C[C@@H]2CCS[C@](N)(C(C)=O)[C@H]2CC[C@H]1O: 347.1
- CC(=O)[C@H]1SCC[C@@H]2C[C@H](CNc3cnoc3O)CC[C@H]21: 83.9
- NS(=O)(=O)[C@H]1C[C@H](/C=N\O)CC[C@H]1CCc1ccccc1: 74.7
- O=C(CS[C@]12CCCCN[C@H]1CCNC2)Oc1ccoc1: 72.7
- CC(=O)c1c(C)ccc(CN[C@H]2CCCN2)c1S(C)(=O)=O: 24.5
- C[C@H]1CC[C@H](NS(=O)(=O)c2ccc3c(c2)CCOC3)CN1: 0.0

### C3H5BrN2O (±0.7 kJ/mol)

- NC(=O)/C=N\CBr: 24.8
- NC(=O)/C=N/CBr: 0.0

### C7H13NO2 (±0.8 kJ/mol)

- CC(=O)O/C=C\CN(C)C: 0.5
- CC(=O)O/C=C/CN(C)C: 0.0